**Bond dissociation enthalpies, calculated (gas phase, 298.15 K, some bonds left out, machine-learned potential, ±0.02 eV)**

C=C(C)CC(O)O:

bond: radicals formed | bond dissociation enthalpy (eV)
C-C: [CH2]C(=C)C + O[CH]O | 3.427
C-H: [CH2]C(=C)CC(O)O + [H] | 3.857
C-H: C=C(C)[CH]C(O)O + [H] | 3.893
C-H: C=C(C)C[C](O)O + [H] | 4.130
C-O: C=C(C)C[CH]O + [OH] | 4.306
C-C: C=[C]CC(O)O + [CH3] | 4.342
C-C: C=[C]C + [CH2]C(O)O | 4.363
O-H: C=C(C)CC([O])O + [H] | 4.613
C-H: [CH]=C(C)CC(O)O + [H] | 4.863

C=CC=CC(=O)S(C)(=O)=O:

C-S: C=CC=C[C]=O + C[S](=O)=O | 2.554
C-S: C=CC=CC(=O)[S](=O)=O + [CH3] | 3.018
C-H: C=[C]C=CC(=O)S(C)(=O)=O + [H] | 4.219
C-H: C=C[C]=CC(=O)S(C)(=O)=O + [H] | 4.446
C-H: [CH2]S(=O)(=O)C(=O)C=CC=C + [H] | 4.569
C-H: C=CC=[C]C(=O)S(C)(=O)=O + [H] | 4.842
C-H: [CH]=CC=CC(=O)S(C)(=O)=O + [H] | 4.879
C-C: [CH]=C + [CH]=CC(=O)S(C)(=O)=O | 5.118

CC(=O)OC=CC(O)C(F)(F)F:

C-O: C[C]=O + [O]C=CC(O)C(F)(F)F | 3.236
C-C: CC(=O)OC=C[CH]O + F[C](F)F | 3.352
C-O: CC(=O)OC=C[CH]C(F)(F)F + [OH] | 3.517
C-H: CC(=O)OC=C[C](O)C(F)(F)F + [H] | 3.573
C-C: [CH3] + O=[C]OC=CC(O)C(F)(F)F | 4.131
C-H: [CH2]C(=O)OC=CC(O)C(F)(F)F + [H] | 4.269
C-C: [CH]=COC(C)=O + O[CH]C(F)(F)F | 4.341
C-O: CC([O])=O + [CH]=CC(O)C(F)(F)F | 4.376
O-H: CC(=O)OC=CC([O])C(F)(F)F + [H] | 4.705
C-H: CC(=O)O[C]=CC(O)C(F)(F)F + [H] | 4.855
C-H: CC(=O)OC=[C]C(O)C(F)(F)F + [H] | 4.936
C-F: CC(=O)OC=CC(O)[C](F)F + [F] | 5.547

CC(=O)CNC(C)=O:

C-C: C[C]=O + [CH2]NC(C)=O | 3.413
C-H: CC(=O)[CH]NC(C)=O + [H] | 3.528
C-C: [CH3] + CC(=O)NC[C]=O | 3.789
C-C: CC(=O)CN[C]=O + [CH3] | 3.866
C-N: [CH2]C(C)=O + CC([NH])=O | 3.967
C-H: [CH2]C(=O)CNC(C)=O + [H] | 4.176
C-N: CC(=O)C[NH] + C[C]=O | 4.229
C-H: [CH2]C(=O)NCC(C)=O + [H] | 4.271
N-H: CC(=O)C[N]C(C)=O + [H] | 4.719

OCCCC=NO:

N-O: [N]=CCCCO + [OH] | 2.733
C-C: [CH2]CO + [CH2]C=NO | 3.351
O-H: [O]N=CCCCO + [H] | 3.674
C-H: OCC[CH]C=NO + [H] | 3.744
C-C: [CH2]O + [CH2]CC=NO | 3.854
C-H: O[CH]CCC=NO + [H] | 4.148
C-O: [OH] + [CH2]CCC=NO | 4.172
C-C: [CH2]CCO + [CH]=NO | 4.301
C-H: OC[CH]CC=NO + [H] | 4.350
C-H: OCCC[C]=NO + [H] | 4.569
O-H: [O]CCCC=NO + [H] | 4.618

COC(=O)CC(OC(C)=O)C(=O)O:

C-C: [CH2]C(=O)OC + CC(=O)O[CH]C(=O)O | 3.423
C-O: COC(=O)C[CH]C(=O)O + CC([O])=O | 3.498
C-O: [CH3] + CC(=O)OC(CC([O])=O)C(=O)O | 3.862
C-C: COC(=O)C[CH]OC(C)=O + O=[C]O | 3.864
C-H: COC(=O)C[C](OC(C)=O)C(=O)O + [H] | 3.976
C-C: CO[C]=O + [CH2]C(OC(C)=O)C(=O)O | 4.063
C-C: COC(=O)CC(O[C]=O)C(=O)O + [CH3] | 4.164
C-H: COC(=O)[CH]C(OC(C)=O)C(=O)O + [H] | 4.204
C-H: [CH2]C(=O)OC(CC(=O)OC)C(=O)O + [H] | 4.261
C-H: [CH2]OC(=O)CC(OC(C)=O)C(=O)O + [H] | 4.301
C-O: COC(=O)CC([O])C(=O)O + C[C]=O | 4.310
C-O: C[O] + CC(=O)OC(C[C]=O)C(=O)O | 4.363
C-O: COC(=O)CC([C]=O)OC(C)=O + [OH] | 4.713
O-H: COC(=O)CC(OC(C)=O)C([O])=O + [H] | 4.785